# Conformers (calculated, gas phase, atoms numbered as in the SMILES, hydrogens last, ±0.1 kcal/mol)

## C[C@H]1CSC[C@@]2(Oc3cocc3F)CNCC[C@@H]12

conformer	shape	ΔE (kcal/mol)
1	C5-C6-O7-C8 57°; C6-O7-C8-C9 -91°	0.00
2	C5-C6-O7-C8 57°; C6-O7-C8-C9 -94°	0.05
3	C5-C6-O7-C8 171°; C6-O7-C8-C9 -94°	1.18
4	C5-C6-O7-C8 63°; C6-O7-C8-C9 -5°	1.36
5	C5-C6-O7-C8 -165°; C6-O7-C8-C9 -41°	1.47

## C=COC(=O)c1cc(F)c(Br)c(N)c1F

conformer	shape	ΔE (kcal/mol)
1	C1-C2-O3-C4 -180°; C2-O3-C4-O5 0°; O3-C4-C6-C7 -177°; C10-C12-N13-H20 161°	0.00
2	C1-C2-O3-C4 -180°; C2-O3-C4-O5 1°; O3-C4-C6-C7 8°; C10-C12-N13-H20 -24°	0.39
3	C1-C2-O3-C4 -3°; C2-O3-C4-O5 -1°; O3-C4-C6-C7 -180°; C10-C12-N13-H20 -161°	3.11
4	C1-C2-O3-C4 1°; C2-O3-C4-O5 -1°; O3-C4-C6-C7 -16°; C10-C12-N13-H20 162°	3.63

## COC(=O)[C@H](O)/C=C\C(=O)CC#N

conformer	shape	ΔE (kcal/mol)
1	C1-O2-C3-O4 -1°; O2-C3-C5-O6 176°; C3-C5-O6-H18 6°; C3-C5-C7-C8 -94°; C7-C8-C9-O10 4°; hydrogen bond O6-H···O4 2.02 Å	0.00
2	C1-O2-C3-O4 -1°; O2-C3-C5-O6 175°; C3-C5-O6-H18 7°; C3-C5-C7-C8 -96°; C7-C8-C9-O10 6°; hydrogen bond O6-H···O4 2.02 Å	0.01
3	C1-O2-C3-O4 -2°; O2-C3-C5-O6 174°; C3-C5-O6-H18 8°; C3-C5-C7-C8 -96°; C7-C8-C9-O10 8°; hydrogen bond O6-H···O4 2.02 Å	0.83
4	C1-O2-C3-O4 -1°; O2-C3-C5-O6 -29°; C3-C5-O6-H18 -58°; C3-C5-C7-C8 55°; C7-C8-C9-O10 28°; hydrogen bond O6-H···O10 2.04 Å	2.06

## O=C(NCF)NCCO

conformer	shape	ΔE (kcal/mol)
1	O1-C2-N3-C4 -173°; C2-N3-C4-F5 -71°; O1-C2-N6-C7 2°; C2-N6-C7-C8 -73°; N6-C7-C8-O9 80°; hydrogen bond O9-H···O1 1.88 Å	0.00
2	O1-C2-N3-C4 -171°; C2-N3-C4-F5 -73°; O1-C2-N6-C7 3°; C2-N6-C7-C8 -68°; N6-C7-C8-O9 84°; hydrogen bond O9-H···O1 1.86 Å	0.00
3	O1-C2-N3-C4 -9°; C2-N3-C4-F5 -83°; O1-C2-N6-C7 -156°; C2-N6-C7-C8 -98°; N6-C7-C8-O9 72°; hydrogen bond N3-H···O9 1.97 Å	1.08
4	O1-C2-N3-C4 -176°; C2-N3-C4-F5 -73°; O1-C2-N6-C7 -7°; C2-N6-C7-C8 169°; N6-C7-C8-O9 59°	1.27
5	O1-C2-N3-C4 -175°; C2-N3-C4-F5 -71°; O1-C2-N6-C7 -6°; C2-N6-C7-C8 86°; N6-C7-C8-O9 61°	1.33

## C=CCSCC(F)(F)F

conformer	shape	ΔE (kcal/mol)
1	C1-C2-C3-S4 -113°; C2-C3-S4-C5 60°; C3-S4-C5-C6 82°; S4-C5-C6-F7 -61°	0.00
2	C1-C2-C3-S4 -113°; C2-C3-S4-C5 -160°; C3-S4-C5-C6 -78°; S4-C5-C6-F7 -60°	2.14
3	C1-C2-C3-S4 -114°; C2-C3-S4-C5 65°; C3-S4-C5-C6 177°; S4-C5-C6-F7 -61°	2.58
4	C1-C2-C3-S4 -102°; C2-C3-S4-C5 -52°; C3-S4-C5-C6 -74°; S4-C5-C6-F7 -178°	2.66
5	C1-C2-C3-S4 -12°; C2-C3-S4-C5 -70°; C3-S4-C5-C6 -179°; S4-C5-C6-F7 -62°	3.92

## CC(C)[C@H]([C@H](O)Oc1nc(N)n[nH]1)[C@H](O)c1ccc2onnc2c1

conformer	shape	ΔE (kcal/mol)
1	C1-C2-C4-C5 -94°; C2-C4-C5-O6 177°; C4-C5-O6-H34 175°; C4-C5-O7-C8 -176°; C5-O7-C8-N9 -11°; hydrogen bond O6-H···N9 2.07 Å	0.00
2	C1-C2-C4-C5 -95°; C2-C4-C5-O6 179°; C4-C5-O6-H34 175°; C4-C5-O7-C8 -175°; C5-O7-C8-N9 -10°; hydrogen bond O6-H···N9 2.03 Å; hydrogen bond O15-H···O6 1.89 Å	0.27
3	C1-C2-C4-C5 92°; C2-C4-C5-O6 52°; C4-C5-O6-H34 171°; C4-C5-O7-C8 -173°; C5-O7-C8-N9 -9°; hydrogen bond O6-H···N9 2.11 Å	0.54
4	C1-C2-C4-C5 -169°; C2-C4-C5-O6 -164°; C4-C5-O6-H34 176°; C4-C5-O7-C8 -174°; C5-O7-C8-N9 -10°; hydrogen bond O6-H···N9 2.01 Å; hydrogen bond O15-H···O6 1.88 Å	1.78
5	C1-C2-C4-C5 -24°; C2-C4-C5-O6 -63°; C4-C5-O6-H34 -37°; C4-C5-O7-C8 -169°; C5-O7-C8-N9 156°; hydrogen bond O6-H···O15 1.85 Å; hydrogen bond N13-H···O6 2.19 Å	2.68